Conformers, calculated (gas phase, atoms numbered as in the SMILES, hydrogens last, machine-learned potential, ±0.1 kcal/mol)

**NCCC#CC1CCC1**

conformer  shape                                 ΔE (kcal/mol)
1          H10-N1-C2-C3 -55°; N1-C2-C3-C4 59°    0.00
2          H10-N1-C2-C3 -55°; N1-C2-C3-C4 60°    0.03
3          H10-N1-C2-C3 59°; N1-C2-C3-C4 -180°   0.78
4          H10-N1-C2-C3 55°; N1-C2-C3-C4 -59°    0.87
5          H10-N1-C2-C3 175°; N1-C2-C3-C4 -180°  0.90

**NCCC#Cc1ccc(N)cc1**

conformer  shape                                                   ΔE (kcal/mol)
1          H13-N1-C2-C3 62°; N1-C2-C3-C4 59°; C8-C9-N10-H21 -26°   0.00
2          H13-N1-C2-C3 59°; N1-C2-C3-C4 -180°; C8-C9-N10-H21 27°  0.85
3          H13-N1-C2-C3 69°; N1-C2-C3-C4 65°; C8-C9-N10-H21 -27°   2.26

**NCCC#Cc1ccco1**

conformer  shape                                 ΔE (kcal/mol)
1          H11-N1-C2-C3 59°; N1-C2-C3-C4 60°     0.00
2          H11-N1-C2-C3 -70°; N1-C2-C3-C4 -180°  0.85
3          H11-N1-C2-C3 -59°; N1-C2-C3-C4 -180°  0.90
4          H11-N1-C2-C3 69°; N1-C2-C3-C4 65°     1.98
5          H11-N1-C2-C3 171°; N1-C2-C3-C4 -65°   2.06